Computed heats of reaction (isolated molecules, 298.15 K, from a machine-learned potential, ±0.03 eV)

{"reaction": "COC(=O)CO → COC(=O)C=O + [H][H]", "type": "loss of hydrogen from the alcohol", "reaction_enthalpy_ev": 1.126, "delta_g_ev": 0.744}
{"reaction": "O=Cc1ccc(N=C(F)c2ccc[nH]2)cc1 + [H][H] → OCc1ccc(N=C(F)c2ccc[nH]2)cc1", "type": "hydrogenation of the C=O bond", "reaction_enthalpy_ev": -0.574, "delta_g_ev": -0.215}
{"reaction": "OCC1CCN(Cl)CC1 + ClCl → OC(Cl)C1CCN(Cl)CC1 + Cl", "type": "chlorination of a saturated carbon", "reaction_enthalpy_ev": -1.560, "delta_g_ev": -1.530}
{"reaction": "COCOC(=O)C(N)OC(C)=O + C → CC + COCOC(=O)C(N)OC=O", "type": "exchange of groups with methane", "reaction_enthalpy_ev": 0.460, "delta_g_ev": 0.441}
{"reaction": "N#Cc1noc(F)c1F + O → NC(=O)c1noc(F)c1F", "type": "addition of water to the C≡N bond", "reaction_enthalpy_ev": -1.060, "delta_g_ev": -0.578}
{"reaction": "C=NC(=O)CB(O)O + [H][H] → CNC(=O)CB(O)O", "type": "hydrogenation of the C=N bond", "reaction_enthalpy_ev": -1.682, "delta_g_ev": -1.321}